**Enthalpies of isomers of C7H15N5O2S2 (calculated, gas phase, 298.15 K, from a machine-learned potential, ±0.3 kcal/mol)**

isomer	ΔH relative to the lowest isomer listed (kcal/mol)
C[C@@]1(N(N)C(N)=O)CN(/C=N/O)CS[C@H]1S	0.0
C[C@@]1(N(N)C(N)=O)CN(/C=N\O)CS[C@@H]1S	4.0
C[C@@]1(N(N)C(N)=O)CN(/C=N\O)CS[C@H]1S	4.9